**Computed effects of one substituent (isolated molecules, 298.15 K, from a machine-learned potential, ±0.6 kcal/mol)**

Bond dissociation enthalpy:

| substituent | molecule | product | bond dissociation enthalpy (kcal/mol) |
| --- | --- | --- | --- |
| methylthio | CSCOC(=O)c1cccc(C(C)C)c1 | [CH2]SC + CC(C)c1cccc(C([O])=O)c1 | 80.3 |
| acetyl | CC(=O)COC(=O)c1cccc(C(C)C)c1 | [CH2]C(C)=O + CC(C)c1cccc(C([O])=O)c1 | 81.6 |
| mercapto | CC(C)c1cccc(C(=O)OCS)c1 | CC(C)c1cccc(C([O])=O)c1 + [CH2]S | 83.0 |
| chloro | CC(C)c1cccc(C(=O)OCCl)c1 | CC(C)c1cccc(C([O])=O)c1 + [CH2]Cl | 85.9 |
| bromo | CC(C)c1cccc(C(=O)OCBr)c1 | CC(C)c1cccc(C([O])=O)c1 + [CH2]Br | 86.4 |
| acetamido | CC(=O)NCOC(=O)c1cccc(C(C)C)c1 | [CH2]NC(C)=O + CC(C)c1cccc(C([O])=O)c1 | 86.6 |
| cyclopropyl | CC(C)c1cccc(C(=O)OCC2CC2)c1 | CC(C)c1cccc(C([O])=O)c1 + [CH2]C1CC1 | 86.7 |
| ethyl | CCCOC(=O)c1cccc(C(C)C)c1 | [CH2]CC + CC(C)c1cccc(C([O])=O)c1 | 89.7 |
| isopropyl | CC(C)COC(=O)c1cccc(C(C)C)c1 | [CH2]C(C)C + CC(C)c1cccc(C([O])=O)c1 | 90.0 |
| acetoxy | CC(=O)OCOC(=O)c1cccc(C(C)C)c1 | [CH2]OC(C)=O + CC(C)c1cccc(C([O])=O)c1 | 90.0 |
| hydroxymethyl | CC(C)c1cccc(C(=O)OCCO)c1 | CC(C)c1cccc(C([O])=O)c1 + [CH2]CO | 90.3 |
| fluoro | CC(C)c1cccc(C(=O)OCF)c1 | CC(C)c1cccc(C([O])=O)c1 + [CH2]F | 93.6 |

| substituent | molecule | product | bond dissociation enthalpy (kcal/mol) |
| --- | --- | --- | --- |
| trifluoromethyl | OCc1cccc(CCC(F)(F)F)c1 | OCc1[c]ccc(CCC(F)(F)F)c1 + [H] | 112.5 |
| carbamoyl | NC(=O)CCc1cccc(CO)c1 | NC(=O)CCc1cc[c]c(CO)c1 + [H] | 112.9 |
| methylsulfonyl | CS(=O)(=O)CCc1cccc(CO)c1 | CS(=O)(=O)CCc1cc[c]c(CO)c1 + [H] | 112.9 |
| vinyl | C=CCCc1cccc(CO)c1 | C=CCCc1cc[c]c(CO)c1 + [H] | 112.9 |
| acetamido | CC(=O)NCCc1cccc(CO)c1 | CC(=O)NCCc1cc[c]c(CO)c1 + [H] | 112.9 |
| dimethylamino | CN(C)CCc1cccc(CO)c1 | CN(C)CCc1cc[c]c(CO)c1 + [H] | 112.9 |
| mercapto | OCc1cccc(CCS)c1 | OCc1[c]ccc(CCS)c1 + [H] | 112.9 |
| acetoxy | CC(=O)OCCc1cccc(CO)c1 | CC(=O)OCCc1cc[c]c(CO)c1 + [H] | 112.9 |
| fluoro | OCc1cccc(CCF)c1 | OCc1[c]ccc(CCF)c1 + [H] | 112.9 |
| isopropyl | CC(C)CCc1cccc(CO)c1 | CC(C)CCc1cc[c]c(CO)c1 + [H] | 113.0 |
| tert-butyl | CC(C)(C)CCc1cccc(CO)c1 | CC(C)(C)CCc1cc[c]c(CO)c1 + [H] | 113.4 |
| methoxy | COCCc1cccc(CO)c1 | COCCc1cc[c]c(CO)c1 + [H] | 113.5 |

Proton affinity:

| substituent | molecule | product | proton affinity (kcal/mol) |
| --- | --- | --- | --- |
| cyano | CC(=O)CCC(=O)C#N | CC(=[OH+])CCC(=O)C#N | 196.0 |
| bromo | CC(=O)CCC(=O)Br | CC(=[OH+])CCC(=O)Br | 199.8 |
| H | CC(=O)CCC=O | CC(=[OH+])CCC=O | 206.8 |
| fluoromethyl | CC(=O)CCC(=O)CF | CC(=[OH+])CCC(=O)CF | 207.1 |
| acetoxy | CC(=O)CCC(=O)OC(C)=O | CC(=O)OC(=O)CCC(C)=[OH+] | 208.7 |
| hydroxy | CC(=O)CCC(=O)O | CC(=[OH+])CCC(=O)O | 209.1 |
| 2-hydroxyethyl | CC(=O)CCC(=O)CCO | CC(=[OH+])CCC(=O)CCO | 213.1 |